Conformers, computed (isolated molecules, atoms numbered as in the SMILES, hydrogens last, machine-learned potential, ±0.4 kJ/mol):

C[C@H](CCC#N)OC(=O)CCN:

conformer: shape | energy above the lowest (kJ/mol)
1: C1-C2-C3-C4 179°; C2-C3-C4-C5 76°; C1-C2-O7-C8 -140°; C2-O7-C8-O9 -1°; O7-C8-C10-C11 -179° | 0.00
2: C1-C2-C3-C4 178°; C2-C3-C4-C5 -63°; C1-C2-O7-C8 -81°; C2-O7-C8-O9 0°; O7-C8-C10-C11 172° | 1.82
3: C1-C2-C3-C4 180°; C2-C3-C4-C5 -178°; C1-C2-O7-C8 -82°; C2-O7-C8-O9 -1°; O7-C8-C10-C11 -179° | 2.49
4: C1-C2-C3-C4 -179°; C2-C3-C4-C5 -61°; C1-C2-O7-C8 -80°; C2-O7-C8-O9 1°; O7-C8-C10-C11 -173° | 5.14
5: C1-C2-C3-C4 -58°; C2-C3-C4-C5 -176°; C1-C2-O7-C8 -154°; C2-O7-C8-O9 -1°; O7-C8-C10-C11 -177° | 6.38

C[C@H](CCC#N)OC(=O)COC(F)(F)F:

1: C1-C2-C3-C4 -180°; C2-C3-C4-C5 76°; C1-C2-O7-C8 -138°; C2-O7-C8-O9 0°; O7-C8-C10-O11 -169° | 0.00
2: C1-C2-C3-C4 -179°; C2-C3-C4-C5 -61°; C1-C2-O7-C8 -80°; C2-O7-C8-O9 2°; O7-C8-C10-O11 16° | 1.03
3: C1-C2-C3-C4 -180°; C2-C3-C4-C5 76°; C1-C2-O7-C8 -139°; C2-O7-C8-O9 0°; O7-C8-C10-O11 -171° | 2.13
4: C1-C2-C3-C4 170°; C2-C3-C4-C5 63°; C1-C2-O7-C8 -94°; C2-O7-C8-O9 5°; O7-C8-C10-O11 -171° | 2.21
5: C1-C2-C3-C4 180°; C2-C3-C4-C5 -62°; C1-C2-O7-C8 -79°; C2-O7-C8-O9 1°; O7-C8-C10-O11 -172° | 4.86

C[C@H](CCC#N)OC(=O)CS:

1: C1-C2-C3-C4 179°; C2-C3-C4-C5 180°; C1-C2-O7-C8 -88°; C2-O7-C8-O9 4°; O7-C8-C10-S11 86° | 0.00
2: C1-C2-C3-C4 177°; C2-C3-C4-C5 76°; C1-C2-O7-C8 -139°; C2-O7-C8-O9 0°; O7-C8-C10-S11 -148° | 0.25
3: C1-C2-C3-C4 179°; C2-C3-C4-C5 180°; C1-C2-O7-C8 -80°; C2-O7-C8-O9 -5°; O7-C8-C10-S11 -76° | 3.00
4: C1-C2-C3-C4 179°; C2-C3-C4-C5 -63°; C1-C2-O7-C8 -78°; C2-O7-C8-O9 -2°; O7-C8-C10-S11 155° | 3.53
5: C1-C2-C3-C4 180°; C2-C3-C4-C5 180°; C1-C2-O7-C8 -82°; C2-O7-C8-O9 0°; O7-C8-C10-S11 -151° | 3.90

C[C@H](CCC#N)OC(=O)Cc1ccc(C#N)cc1:

1: C1-C2-C3-C4 177°; C2-C3-C4-C5 71°; C1-C2-O7-C8 -87°; C2-O7-C8-O9 3°; O7-C8-C10-C11 -54° | 0.00
2: C1-C2-C3-C4 179°; C2-C3-C4-C5 73°; C1-C2-O7-C8 -86°; C2-O7-C8-O9 3°; O7-C8-C10-C11 -57° | 0.08
3: C1-C2-C3-C4 -68°; C2-C3-C4-C5 -76°; C1-C2-O7-C8 -161°; C2-O7-C8-O9 2°; O7-C8-C10-C11 171° | 0.96
4: C1-C2-C3-C4 -178°; C2-C3-C4-C5 -60°; C1-C2-O7-C8 -78°; C2-O7-C8-O9 -3°; O7-C8-C10-C11 -79° | 4.41

C[C@H](CCC(=O)O)OC(=O)CBr:

1: C1-C2-C3-C4 179°; C2-C3-C4-C5 -177°; C3-C4-C5-O6 3°; C4-C5-O7-H21 -179°; C1-C2-O8-C9 -80° | 0.00
2: C1-C2-C3-C4 178°; C2-C3-C4-C5 -70°; C3-C4-C5-O6 -13°; C4-C5-O7-H21 179°; C1-C2-O8-C9 -81° | 1.77
3: C1-C2-C3-C4 -60°; C2-C3-C4-C5 -76°; C3-C4-C5-O6 -31°; C4-C5-O7-H21 176°; C1-C2-O8-C9 -155° | 2.44
4: C1-C2-C3-C4 178°; C2-C3-C4-C5 -179°; C3-C4-C5-O6 -116°; C4-C5-O7-H21 -179°; C1-C2-O8-C9 -86° | 3.25
5: C1-C2-C3-C4 65°; C2-C3-C4-C5 67°; C3-C4-C5-O6 15°; C4-C5-O7-H21 -178°; C1-C2-O8-C9 -80° | 3.54